**Conformers, calculated (gas phase, atoms numbered as in the SMILES, hydrogens last, from a machine-learned potential, ±0.4 kJ/mol)**

CC(=C=O)CC(F)F

| conformer | shape | ΔE (kJ/mol) |
| --- | --- | --- |
| 1 | C1-C2-C5-C6 -79°; C2-C5-C6-F7 174° | 0.0 |
| 2 | C1-C2-C5-C6 -79°; C2-C5-C6-F7 -60° | 0.6 |
| 3 | C1-C2-C5-C6 -180°; C2-C5-C6-F7 -58° | 5.9 |

CC(=C=O)CO

| conformer | shape | ΔE (kJ/mol) |
| --- | --- | --- |
| 1 | C1-C2-C5-O6 -64°; C2-C5-O6-H12 -59° | 0.0 |
| 2 | C1-C2-C5-O6 -66°; C2-C5-O6-H12 169° | 5.5 |
| 3 | C1-C2-C5-O6 -70°; C2-C5-O6-H12 67° | 6.1 |